**Isomers (computed, isolated molecules, 298.15 K)**

**C9H12O2 (±0.9 kJ/mol)**

isomer: ΔH relative to the lowest isomer listed (kJ/mol)
C=C[C@@H](C=O)C[C@H](C=C)C=O: 3.5
C=C[C@H](C=O)C[C@H](C=C)C=O: 0.0

**C4H8ClF2N (±1.5 kJ/mol)**

NCC[C@H](Cl)C(F)F: 11.4
NC[C@H](Cl)CC(F)F: 0.0

**C7H8N4O3 (±3 kJ/mol)**

CC(=O)Nc1cccnc1N[N+](=O)[O-]: 362.5
Nc1ccc(NC(=O)N[N+](=O)[O-])cc1: 342.6
NNc1cc(C(=O)O)ncc1C(N)=O: 57.3
NCc1cc(C(N)=O)nc(C(=O)O)n1: 0.0

**C5H8N4 (±1.7 kJ/mol)**

C1Cc2[nH]nnc2CN1: 148.2
NCc1ccc(N)nn1: 116.0
NCc1cc(N)ncn1: 5.5
NCc1ccnc(N)n1: 0.0